Calculated enthalpies of isomers (gas phase, 298.15 K, machine-learned potential, ±0.6 kcal/mol)

C9H11FOS

isomer: ΔH relative to the lowest isomer listed (kcal/mol)
- CCOc1cc(F)ccc1SC: 0.0
- CSCOCc1ccc(F)cc1: 3.8

C14H11N

- Cc1cccc(-c2ccc(C#N)cc2)c1: 0.0
- C#Cc1cccnc1Cc1ccccc1: 40.7